Vibrations, computed (isolated molecules, harmonic):

**CN(CP(C)C)[C@@H]1c2nnc(S)nc2C[C@@H]1C(=O)O, C11H17N4O2PS**

Frequencies (harmonic, cm-1): 26, 37, 48, 51, 65, 102, 119, 141, 164, 173, 187, 198, 204, 209, 253, 260, 276, 288, 310, 336, 338, 377, 394, 405, 415, 445, 455, 538, 599, 617, 651, 686, 698, 726, 733, 741, 755, 785, 804, 829, 853, 861, 887, 911, 934, 954, 954, 969, 984, 999, 1017, 1038, 1056, 1110, 1133, 1156, 1170, 1181, 1222, 1244, 1249, 1283, 1288, 1300, 1313, 1320, 1326, 1340, 1347, 1354, 1397, 1415, 1456, 1465, 1468, 1477, 1478, 1480, 1485, 1500, 1518, 1534, 1568, 1601, 1820, 2716, 2997, 3006, 3023, 3027, 3057, 3064, 3065, 3080, 3091, 3098, 3114, 3115, 3126, 3132, 3133, 3135
Zero-point energy: 177.0 kcal/mol
Entropy at 298.15 K (vibrations below 60 cm^-1 counted as 60): 604.4 J/(mol K)
Rotational constants (GHz): 0.451, 0.203, 0.150

**CN(CP(C)C)[C@@H]1c2nnc(S)nc2C[C@H]1C(=O)O, C11H17N4O2PS**

Frequencies (harmonic, cm-1): 25, 39, 50, 58, 80, 87, 125, 137, 152, 181, 187, 197, 214, 218, 229, 242, 270, 280, 295, 326, 336, 339, 385, 404, 418, 450, 473, 564, 581, 608, 637, 663, 687, 715, 729, 736, 747, 788, 814, 838, 849, 866, 900, 902, 926, 934, 947, 954, 967, 989, 1027, 1061, 1062, 1106, 1137, 1157, 1163, 1190, 1210, 1237, 1244, 1253, 1274, 1295, 1320, 1322, 1330, 1338, 1345, 1379, 1386, 1415, 1457, 1464, 1465, 1476, 1477, 1478, 1483, 1496, 1504, 1525, 1569, 1611, 1838, 2716, 2992, 3016, 3018, 3024, 3027, 3053, 3060, 3062, 3108, 3114, 3114, 3129, 3130, 3137, 3142, 3322
Zero-point energy: 177.0 kcal/mol
Entropy at 298.15 K (vibrations below 60 cm^-1 counted as 60): 607.1 J/(mol K)
Rotational constants (GHz): 0.465, 0.183, 0.139

**CC(=O)C[C@@H]1C=C1C(C)(C)C, C10H16O**

Frequencies (harmonic, cm-1): 27, 40, 67, 94, 110, 154, 174, 224, 256, 274, 286, 340, 351, 356, 384, 414, 461, 501, 572, 602, 629, 736, 822, 846, 852, 920, 952, 955, 966, 969, 999, 1019, 1050, 1065, 1072, 1088, 1186, 1208, 1239, 1247, 1262, 1294, 1350, 1395, 1395, 1399, 1415, 1426, 1447, 1474, 1484, 1487, 1494, 1496, 1508, 1510, 1527, 1769, 1812, 3011, 3028, 3028, 3032, 3043, 3051, 3084, 3104, 3106, 3110, 3112, 3115, 3119, 3122, 3161, 3274
Zero-point energy: 147.2 kcal/mol
Entropy at 298.15 K (vibrations below 60 cm^-1 counted as 60): 475.3 J/(mol K)
Rotational constants (GHz): 1.818, 0.689, 0.605

**C[C@@H]1CCC[C@@H](CCO)C1, C9H18O**

Frequencies (harmonic, cm-1): 36, 78, 156, 169, 206, 213, 266, 286, 318, 349, 373, 431, 445, 480, 538, 625, 762, 810, 838, 854, 887, 912, 924, 962, 983, 1008, 1028, 1036, 1076, 1087, 1104, 1116, 1136, 1145, 1188, 1206, 1221, 1270, 1287, 1301, 1329, 1336, 1361, 1370, 1373, 1382, 1389, 1398, 1404, 1415, 1418, 1424, 1479, 1483, 1486, 1492, 1505, 1510, 1515, 1524, 2997, 2998, 3001, 3013, 3022, 3028, 3030, 3032, 3037, 3047, 3060, 3065, 3068, 3078, 3106, 3109, 3117, 3839
Zero-point energy: 163.5 kcal/mol
Entropy at 298.15 K (vibrations below 60 cm^-1 counted as 60): 422.2 J/(mol K)
Rotational constants (GHz): 2.101, 0.822, 0.694

**C[Si](C)(C)[C@@H](O)C(F)(F)c1csnn1, C7H12F2N2OSSi**

Frequencies (harmonic, cm-1): 26, 33, 63, 79, 139, 143, 151, 154, 162, 177, 181, 200, 212, 237, 245, 282, 324, 367, 401, 474, 504, 548, 593, 616, 628, 685, 690, 700, 712, 716, 736, 777, 790, 809, 818, 869, 872, 886, 901, 952, 1046, 1077, 1090, 1165, 1206, 1221, 1288, 1289, 1290, 1298, 1328, 1365, 1402, 1456, 1460, 1463, 1468, 1470, 1480, 1537, 3020, 3029, 3031, 3034, 3110, 3112, 3116, 3120, 3124, 3130, 3268, 3772
Zero-point energy: 118.8 kcal/mol
Entropy at 298.15 K (vibrations below 60 cm^-1 counted as 60): 542.9 J/(mol K)
Rotational constants (GHz): 1.259, 0.298, 0.280